Enthalpies of homolysis (calculated, isolated molecules, 298.15 K, ±0.6 kcal/mol)

**CC(C)c1ccc2c(F)c[nH]c2c1**

bond: radicals formed; enthalpy of homolysis (kcal/mol)
C-C: [CH3] (methyl radical) + C[CH]c1ccc2c(F)c[nH]c2c1; 75.5
C-C: C[CH]C (isopropyl radical) + Fc1c[nH]c2c[c]ccc12; 100.9
C-F: CC(C)c1ccc2[c]c[nH]c2c1 + [F] (fluorine atom); 127.5
C-H: [CH2]C(C)c1ccc2c(F)c[nH]c2c1 + [H] (hydrogen atom); 101.5
C-H: C[C](C)c1ccc2c(F)c[nH]c2c1 + [H] (hydrogen atom); 86.2
C-H: CC(C)c1[c]cc2c(F)c[nH]c2c1 + [H] (hydrogen atom); 112.6
C-H: CC(C)c1c[c]c2c(F)c[nH]c2c1 + [H] (hydrogen atom); 113.7
C-H: CC(C)c1ccc2c(F)[c][nH]c2c1 + [H] (hydrogen atom); 120.2
N-H: CC(C)c1ccc2c(c1)[N]C=C2F + [H] (hydrogen atom); 87.3
C-H: CC(C)c1[c]c2[nH]cc(F)c2cc1 + [H] (hydrogen atom); 113.4

**CC(C)c1ccc2c(N)c[nH]c2c1**

C-C: [CH3] (methyl radical) + C[CH]c1ccc2c(N)c[nH]c2c1; 75.4
C-C: C[CH]C (isopropyl radical) + Nc1c[nH]c2c[c]ccc12; 100.6
C-N: CC(C)c1ccc2[c]c[nH]c2c1 + [NH2] (amino radical); 106.3
C-H: [CH2]C(C)c1ccc2c(N)c[nH]c2c1 + [H] (hydrogen atom); 101.4
C-H: C[C](C)c1ccc2c(N)c[nH]c2c1 + [H] (hydrogen atom); 86.2
C-H: CC(C)c1[c]cc2c(N)c[nH]c2c1 + [H] (hydrogen atom); 112.4
C-H: CC(C)c1c[c]c2c(N)c[nH]c2c1 + [H] (hydrogen atom); 112.6
N-H: CC(C)c1ccc2c([NH])c[nH]c2c1 + [H] (hydrogen atom); 82.7
C-H: CC(C)c1ccc2c(N)[c][nH]c2c1 + [H] (hydrogen atom); 110.2
N-H: CC(C)c1ccc2c(c1)[N]C=C2N + [H] (hydrogen atom); 79.8
C-H: CC(C)c1[c]c2[nH]cc(N)c2cc1 + [H] (hydrogen atom); 113.0

**CCc1c[nH]c2cc(-c3ccccc3)ccc12**

C-C: [CH3] (methyl radical) + [CH2]c1c[nH]c2cc(-c3ccccc3)ccc12; 76.9
C-C: [CH2]C (ethyl radical) + [c]1c[nH]c2cc(-c3ccccc3)ccc12; 109.4
C-C: CCc1c[nH]c2c[c]ccc12 + [c]1ccccc1 (phenyl radical); 118.3
C-H: [CH2]Cc1c[nH]c2cc(-c3ccccc3)ccc12 + [H] (hydrogen atom); 101.4
C-H: C[CH]c1c[nH]c2cc(-c3ccccc3)ccc12 + [H] (hydrogen atom); 86.9
C-H: CCc1[c][nH]c2cc(-c3ccccc3)ccc12 + [H] (hydrogen atom); 119.0
N-H: CCC1=C[N]c2cc(-c3ccccc3)ccc21 + [H] (hydrogen atom); 89.3
C-H: CCc1c[nH]c2[c]c(-c3ccccc3)ccc12 + [H] (hydrogen atom); 113.3
C-H: CCc1c[nH]c2cc(-c3[c]cccc3)ccc12 + [H] (hydrogen atom); 112.3
C-H: CCc1c[nH]c2cc(-c3c[c]ccc3)ccc12 + [H] (hydrogen atom); 112.4
C-H: CCc1c[nH]c2cc(-c3cc[c]cc3)ccc12 + [H] (hydrogen atom); 112.9
C-H: CCc1c[nH]c2cc(-c3ccccc3)[c]cc12 + [H] (hydrogen atom); 112.8
C-H: CCc1c[nH]c2cc(-c3ccccc3)c[c]c12 + [H] (hydrogen atom); 112.7

**CCc1c[nH]c2cc(Br)ccc12**

C-C: [CH3] (methyl radical) + [CH2]c1c[nH]c2cc(Br)ccc12; 77.1
C-C: [CH2]C (ethyl radical) + Brc1ccc2[c]c[nH]c2c1; 109.6
C-Br: CCc1c[nH]c2c[c]ccc12 + [Br] (bromine atom); 82.6
C-H: [CH2]Cc1c[nH]c2cc(Br)ccc12 + [H] (hydrogen atom); 101.5
C-H: C[CH]c1c[nH]c2cc(Br)ccc12 + [H] (hydrogen atom); 87.0
C-H: CCc1[c][nH]c2cc(Br)ccc12 + [H] (hydrogen atom); 119.3
N-H: CCC1=C[N]c2cc(Br)ccc21 + [H] (hydrogen atom); 90.2
C-H: CCc1c[nH]c2[c]c(Br)ccc12 + [H] (hydrogen atom); 114.6
C-H: CCc1c[nH]c2cc(Br)[c]cc12 + [H] (hydrogen atom); 114.3
C-H: CCc1c[nH]c2cc(Br)c[c]c12 + [H] (hydrogen atom); 113.0